**Enthalpies of homolysis (calculated, gas phase, 298.15 K, ±0.019 eV)**

**N#CCC(O)CCO**

bond  radicals formed                          enthalpy of homolysis (eV)
C-C   [C]#N + [CH2]C(O)CCO                     5.339
C-C   [CH2]C#N + O[CH]CCO                      3.481
C-O   N#CC[CH]CCO + hydroxyl radical, [OH]     4.241
C-C   N#CC[CH]O + [CH2]CO                      3.940
C-C   [CH2]C(O)CC#N + [CH2]O                   3.908
C-O   [CH2]CC(O)CC#N + hydroxyl radical, [OH]  4.174
C-H   N#C[CH]C(O)CCO + hydrogen atom, [H]      4.100
C-H   N#CC[C](O)CCO + hydrogen atom, [H]       4.064
O-H   N#CCC([O])CCO + hydrogen atom, [H]       4.705
C-H   N#CCC(O)[CH]CO + hydrogen atom, [H]      4.409
C-H   N#CCC(O)C[CH]O + hydrogen atom, [H]      4.147
O-H   N#CCC(O)CC[O] + hydrogen atom, [H]       4.607

**N#CCC(O)CCl**

bond  radicals formed                       enthalpy of homolysis (eV)
C-C   [C]#N + [CH2]C(O)CCl                  5.242
C-C   [CH2]C#N + O[CH]CCl                   3.420
C-O   N#CC[CH]CCl + hydroxyl radical, [OH]  4.175
C-C   N#CC[CH]O + [CH2]Cl                   3.776
C-Cl  [CH2]C(O)CC#N + chlorine atom, [Cl]   3.716
C-H   N#C[CH]C(O)CCl + hydrogen atom, [H]   4.101
C-H   N#CC[C](O)CCl + hydrogen atom, [H]    4.153
O-H   N#CCC([O])CCl + hydrogen atom, [H]    4.751
C-H   N#CCC(O)[CH]Cl + hydrogen atom, [H]   4.324

**N#CCC(O)CF**

bond  radicals formed                      enthalpy of homolysis (eV)
C-C   [C]#N + [CH2]C(O)CF                  5.231
C-C   [CH2]C#N + O[CH]CF                   3.450
C-O   N#CC[CH]CF + hydroxyl radical, [OH]  4.232
C-C   N#CC[CH]O + [CH2]F                   3.886
C-F   [CH2]C(O)CC#N + fluorine atom, [F]   4.902
C-H   N#C[CH]C(O)CF + hydrogen atom, [H]   4.125
C-H   N#CC[C](O)CF + hydrogen atom, [H]    4.150
O-H   N#CCC([O])CF + hydrogen atom, [H]    4.723
C-H   N#CCC(O)[CH]F + hydrogen atom, [H]   4.409